Calculated conformers of COc1nc(C2CC2)c[nH]1 (isolated molecules, atoms numbered as in the SMILES, hydrogens last, ±0.4 kJ/mol):

conformer,shape,energy above the lowest (kJ/mol)
1,C1-O2-C3-N4 0°; N4-C5-C6-C7 -35°,0.00
2,C1-O2-C3-N4 1°; N4-C5-C6-C7 -161°,5.93
3,C1-O2-C3-N4 1°; N4-C5-C6-C7 144°,9.42
4,C1-O2-C3-N4 -177°; N4-C5-C6-C7 -163°,30.64